Proton affinities of C=CC(CCO)OCC=CF (calculated, gas phase, 298.15 K, ±0.02 eV):

| ion formed | atom | proton affinity (eV) |
| --- | --- | --- |
| C=CC(CCO)[OH+]CC=CF | O | 9.276 |
| C=CC(CC[OH2+])OCC=CF | O | 9.093 |